Calculated reaction enthalpies from bond strengths (isolated molecules, 298.15 K, bond dissociation enthalpies in kJ/mol, machine-learned potential, ±2 kJ/mol):

C#Cc1ccncc1C(=O)OC + Cl -> C#Cc1ccncc1C(=O)OCCl + [H][H]; broken C-H in C#Cc1ccncc1C(=O)OC 416, Cl-H in Cl 431; formed C-Cl in C#Cc1ccncc1C(=O)OCCl 344, H-H in [H][H] 435; ΔH 847 - 779 = 68 kJ/mol